# Heats of reaction, calculated (gas phase, 298.15 K, ±0.7 kcal/mol)

reaction	type	reaction enthalpy (kcal/mol)
CC(C)(C)n1ccnc1 + methane, C = ethane, CC + CC(C)n1ccnc1	exchange of groups with methane	4.4
CS(=O)(=O)C1CCCC(N)O1 + chlorine, ClCl = CS(=O)(=O)C1CCCC(N)(Cl)O1 + hydrogen chloride, Cl	chlorination of a saturated carbon	-33.2
CCCN=C=N + chlorine, ClCl = CC(Cl)CN=C=N + hydrogen chloride, Cl	chlorination of a saturated carbon	-31.5
C=CC(Br)OC=CCC(=O)O + hydrogen bromide, Br = O=C(O)CC=COC(Br)CCBr	addition of hydrogen bromide to the C=C bond	-18.9
COCC1C=CC([Si](C)(C)C)C=C1 + hydrogen, [H][H] = COCC1C=CC([Si](C)(C)C)CC1	hydrogenation of the C=C bond	-24.7
COC(=O)C1CCN(C2CC2)CC1 + chlorine, ClCl = O=C(OCCl)C1CCN(C2CC2)CC1 + hydrogen chloride, Cl	chlorination of a saturated carbon	-27.0
ON=Cc1nnsc1Cl + hydrogen, [H][H] = ONCc1nnsc1Cl	hydrogenation of the C=N bond	-15.5
CCc1cncc(S)c1 + chlorine, ClCl = Sc1cncc(CCCl)c1 + hydrogen chloride, Cl	chlorination of a saturated carbon	-28.2
CS(=O)c1cc(C(C)(C)C)no1 + chlorine, ClCl = CS(=O)c1onc(C(C)(C)C)c1Cl + hydrogen chloride, Cl	chlorination of the aromatic ring	-22.4
CCC1(NO)N(C(=O)NCO)C1(C)N(C)C(C)=O + methane, C = ethane, CC + CCC1(NO)N(C(=O)NCO)C1(C)N(C)C=O	exchange of groups with methane	8.0
CC(C)COc1cccc(C=O)c1 + hydroxylamine, NO = CC(C)COc1cccc(C=NO)c1 + water, O	oxime formation	-12.2
N#Cc1cc2cc(C(=O)CCl)ccc2o1 + chlorine, ClCl = N#Cc1cc2cc(C(=O)CCl)cc(Cl)c2o1 + hydrogen chloride, Cl	chlorination of the aromatic ring	-26.2